**Enthalpies of isomers (computed, gas phase, 298.15 K)**

**C7H10O2 (±0.4 kcal/mol)**

| isomer | ΔH relative to the lowest isomer listed (kcal/mol) |
| --- | --- |
| OCCC=C=C[C@H]1CO1 | 54.3 |
| C=COCC(=C)[C@H]1CO1 | 51.4 |
| O[C@H]1C[C@H]1/C=C/[C@@H]1CO1 | 51.2 |
| C=C/C=C(/C=O)COC | 27.0 |
| C/C(=C/C(=O)O)C1CC1 | 0.0 |

**C13H10F3N (±0.7 kcal/mol)**

| isomer | ΔH relative to the lowest isomer listed (kcal/mol) |
| --- | --- |
| N#CCC1=C[C@H](c2ccc(C(F)(F)F)cc2)C1 | 44.7 |
| FC(F)(F)c1ccncc1Cc1ccccc1 | 12.2 |
| FC(F)(F)c1cnccc1Cc1ccccc1 | 10.9 |
| FC(F)(F)c1cc(Cc2ccccc2)ccn1 | 9.8 |
| FC(F)(F)c1ccnc(Cc2ccccc2)c1 | 9.1 |
| FC(F)(F)c1cccc(Cc2ccccc2)n1 | 8.3 |
| Nc1ccc(-c2ccc(C(F)(F)F)cc2)cc1 | 0.0 |

**C16H21NO2 (±0.3 kcal/mol)**

| isomer | ΔH relative to the lowest isomer listed (kcal/mol) |
| --- | --- |
| O[C@H]([C@H]1CCCCCOC1)n1ccc2ccccc21 | 1.6 |
| O[C@H]([C@@H]1CCCCCOC1)n1ccc2ccccc21 | 0.0 |

**C15H30F2N4 (±0.3 kcal/mol)**

| isomer | ΔH relative to the lowest isomer listed (kcal/mol) |
| --- | --- |
| C[C@H](CN)[C@H]1N[C@@](F)(CN)CC[C@@H]2CC[C@H](NCF)C[C@@H]21 | 6.9 |
| C[C@H](CN)[C@@H]1N[C@](F)(CN)CC[C@H]2CC[C@H](NCF)C[C@H]21 | 3.8 |
| C[C@H](CN)[C@H]1N[C@](F)(CN)CC[C@@H]2CC[C@@H](NCF)C[C@H]21 | 2.7 |
| C[C@H](CN)[C@H]1N[C@@](F)(CN)CC[C@@H]2CC[C@@H](NCF)C[C@H]21 | 0.0 |

**C13H21N4O6P (±0.3 kcal/mol)**

| isomer | ΔH relative to the lowest isomer listed (kcal/mol) |
| --- | --- |
| COC[C@]12C[C@H](P(C)C)[C@@H]1N(CO)C[C@@]2(O)C(=O)Oc1nnon1 | 30.5 |
| COC[C@]12C[C@@H](P(C)C)[C@H]1N(CO)C[C@]2(O)C(=O)Oc1nnon1 | 1.4 |
| COC[C@]12C[C@H](P(C)C)[C@H]1N(CO)C[C@]2(O)C(=O)Oc1nnon1 | 0.8 |
| COC[C@]12C[C@@H](P(C)C)[C@H]1N(CO)C[C@@]2(O)C(=O)Oc1nnon1 | 0.0 |

**C7H11BrO4 (±0.5 kcal/mol)**

| isomer | ΔH relative to the lowest isomer listed (kcal/mol) |
| --- | --- |
| COC(=O)C[C@H](C)OC(=O)CBr | 21.1 |
| C[C@H](CCC(=O)O)OC(=O)CBr | 10.5 |
| CC(=O)OCC[C@H](Br)CC(=O)O | 7.8 |
| C[C@H](CBr)OC(=O)CCC(=O)O | 6.0 |
| O=C(O)CCC[C@H](Br)CC(=O)O | 0.0 |

**C13H19BrN2O2S (±0.3 kcal/mol)**

| isomer | ΔH relative to the lowest isomer listed (kcal/mol) |
| --- | --- |
| C=CN1CO[C@]2(/C=C/Br)SCCC[C@H](NC(C)=O)[C@@H]12 | 7.5 |
| C=CN1CO[C@]2(/C=C\Br)SCCC[C@H](NC(C)=O)[C@H]12 | 4.5 |
| C=CN1CO[C@]2(/C=C/Br)SCCC[C@@H](NC(C)=O)[C@@H]12 | 4.3 |
| C=CN1CO[C@]2(/C=C/Br)SCCC[C@H](NC(C)=O)[C@H]12 | 0.0 |

**C12H14O (±0.6 kcal/mol)**

| isomer | ΔH relative to the lowest isomer listed (kcal/mol) |
| --- | --- |
| C=CCO/C=C/Cc1ccccc1 | 30.0 |
| C=CC/C=C/OCc1ccccc1 | 29.5 |
| C=COC/C=C/Cc1ccccc1 | 28.5 |
| C=C[C@H](O/C=C/C)c1ccccc1 | 27.8 |
| C=CO[C@H](C=C)Cc1ccccc1 | 27.5 |
| C=CO[C@H](C=C)c1ccc(C)cc1 | 26.3 |
| C=CO[C@H](/C=C/C)c1ccccc1 | 26.0 |
| C=CCO/C=C\c1ccc(C)cc1 | 25.5 |
| C=COC/C=C/c1ccc(C)cc1 | 24.0 |
| C=C(C)/C=C/OCc1ccccc1 | 23.1 |
| C=C[C@H](O)/C=C/Cc1ccccc1 | 22.4 |
| CC(=O)C/C=C/c1ccc(C)cc1 | 0.0 |